## Enthalpies of isomers (calculated, isolated molecules, 298.15 K)

### C10H16N2O3 (±0.2 kcal/mol)

{"isomer": "C#C[C@H](O[C@H]1CN[C@H](O)C1)[C@@]1(OC)CN1", "delta_h_relative_to_the_lowest_isomer_listed_kcal_per_mol": 0.0}
{"isomer": "C#C[C@H](O[C@H]1CN[C@H](O)C1)[C@]1(OC)CN1", "delta_h_relative_to_the_lowest_isomer_listed_kcal_per_mol": 0.7}
{"isomer": "C#C[C@H](O[C@@H]1CN[C@H](O)C1)[C@]1(OC)CN1", "delta_h_relative_to_the_lowest_isomer_listed_kcal_per_mol": 0.7}
{"isomer": "C#C[C@H](O[C@H]1CN[C@@H](O)C1)[C@]1(OC)CN1", "delta_h_relative_to_the_lowest_isomer_listed_kcal_per_mol": 1.6}

### C6H10OS2 (±0.19 kcal/mol)

{"isomer": "C=CS[C@H](C=C)[S@](C)=O", "delta_h_relative_to_the_lowest_isomer_listed_kcal_per_mol": 0.0}
{"isomer": "C=CS[C@H](C=C)[S@@](C)=O", "delta_h_relative_to_the_lowest_isomer_listed_kcal_per_mol": 0.4}

### C6H11NO2 (±0.4 kcal/mol)

{"isomer": "CCC/N=C/CC(=O)O", "delta_h_relative_to_the_lowest_isomer_listed_kcal_per_mol": 0.0}
{"isomer": "CCC/N=C/C(=O)OC", "delta_h_relative_to_the_lowest_isomer_listed_kcal_per_mol": 15.8}

### C8H16O3SSi (±0.6 kcal/mol)

{"isomer": "CC(=O)OCC(=S)OC[Si](C)(C)C", "delta_h_relative_to_the_lowest_isomer_listed_kcal_per_mol": 0.0}
{"isomer": "C[S@](=O)[C@@H]1COC(=O)[C@H]1[Si](C)(C)C", "delta_h_relative_to_the_lowest_isomer_listed_kcal_per_mol": 0.7}
{"isomer": "C[S@](=O)C(=O)CCC(=O)[Si](C)(C)C", "delta_h_relative_to_the_lowest_isomer_listed_kcal_per_mol": 20.8}

### C9H11NO2S (±0.6 kcal/mol)

{"isomer": "CCOc1c(S)cccc1C(N)=O", "delta_h_relative_to_the_lowest_isomer_listed_kcal_per_mol": 0.0}
{"isomer": "C=C(C)c1cccnc1S(C)(=O)=O", "delta_h_relative_to_the_lowest_isomer_listed_kcal_per_mol": 31.7}
{"isomer": "CC(=O)CC/C(=N\\O)c1cccs1", "delta_h_relative_to_the_lowest_isomer_listed_kcal_per_mol": 43.7}

### C16H16 (±0.7 kcal/mol)

{"isomer": "Cc1ccc(/C=C/c2cccc(C)c2)cc1", "delta_h_relative_to_the_lowest_isomer_listed_kcal_per_mol": 0.0}
{"isomer": "C=C(C)c1cccc(-c2ccc(C)cc2)c1", "delta_h_relative_to_the_lowest_isomer_listed_kcal_per_mol": 1.0}
{"isomer": "C=C(C)c1cccc(Cc2ccccc2)c1", "delta_h_relative_to_the_lowest_isomer_listed_kcal_per_mol": 5.1}
{"isomer": "C=C(C)c1ccc(Cc2ccccc2)cc1", "delta_h_relative_to_the_lowest_isomer_listed_kcal_per_mol": 5.4}
{"isomer": "C=CCc1cccc(Cc2ccccc2)c1", "delta_h_relative_to_the_lowest_isomer_listed_kcal_per_mol": 9.4}
{"isomer": "C=C[C@H](Cc1ccccc1)c1ccccc1", "delta_h_relative_to_the_lowest_isomer_listed_kcal_per_mol": 9.9}
{"isomer": "Cc1ccc(-c2cccc(C3CC3)c2)cc1", "delta_h_relative_to_the_lowest_isomer_listed_kcal_per_mol": 10.4}
{"isomer": "c1ccc(-c2cccc(C3CCC3)c2)cc1", "delta_h_relative_to_the_lowest_isomer_listed_kcal_per_mol": 11.3}
{"isomer": "c1ccc(-c2ccc(C3CCC3)cc2)cc1", "delta_h_relative_to_the_lowest_isomer_listed_kcal_per_mol": 11.4}
{"isomer": "c1ccc([C@H]2CC[C@@H]2c2ccccc2)cc1", "delta_h_relative_to_the_lowest_isomer_listed_kcal_per_mol": 12.1}
{"isomer": "c1ccc(Cc2cccc(C3CC3)c2)cc1", "delta_h_relative_to_the_lowest_isomer_listed_kcal_per_mol": 14.6}
{"isomer": "C#Cc1cccc2ccc(C(C)(C)C)cc12", "delta_h_relative_to_the_lowest_isomer_listed_kcal_per_mol": 23.1}

### C8H12FN5O3S3 (±0.3 kcal/mol)

{"isomer": "O=[N+]([O-])[C@]1(F)C[C@H](NC[C@H](CO)c2nnsn2)SCS1", "delta_h_relative_to_the_lowest_isomer_listed_kcal_per_mol": 0.0}
{"isomer": "O=[N+]([O-])[C@]1(F)C[C@H](NC[C@@H](CO)c2nnsn2)SCS1", "delta_h_relative_to_the_lowest_isomer_listed_kcal_per_mol": 0.1}
{"isomer": "O=[N+]([O-])[C@]1(F)C[C@@H](NC[C@@H](CO)c2nnsn2)SCS1", "delta_h_relative_to_the_lowest_isomer_listed_kcal_per_mol": 1.0}

### C15H32N4S (±0.3 kcal/mol)

{"isomer": "CN(CCN)[C@H]1C[C@]2(CNC(C)(C)C)CCSC[C@@H]2N1", "delta_h_relative_to_the_lowest_isomer_listed_kcal_per_mol": 0.0}
{"isomer": "CN(CCN)[C@H]1C[C@]2(CNC(C)(C)C)CCSC[C@H]2N1", "delta_h_relative_to_the_lowest_isomer_listed_kcal_per_mol": 1.2}
{"isomer": "CN(CCN)[C@H]1C[C@@]2(CNC(C)(C)C)CCSC[C@H]2N1", "delta_h_relative_to_the_lowest_isomer_listed_kcal_per_mol": 1.9}
{"isomer": "CN(CCN)[C@H]1C[C@@]2(CNC(C)(C)C)CCSC[C@@H]2N1", "delta_h_relative_to_the_lowest_isomer_listed_kcal_per_mol": 2.3}